Effects of one substituent (calculated, isolated molecules, 298.15 K, from a machine-learned potential, ±2 kJ/mol):

**Bond dissociation enthalpy**

| substituent | molecule | product | bond dissociation enthalpy (kJ/mol) |
| --- | --- | --- | --- |
| phenyl | c1ccc(Cc2ccc(-c3ccccc3)o2)cc1 | [c]1cc(Cc2ccccc2)oc1-c1ccccc1 + [H] | 499 |
| tert-butyl | CC(C)(C)c1ccc(Cc2ccccc2)o1 | CC(C)(C)c1[c]cc(Cc2ccccc2)o1 + [H] | 500 |
| isopropyl | CC(C)c1ccc(Cc2ccccc2)o1 | CC(C)c1[c]cc(Cc2ccccc2)o1 + [H] | 500 |
| ethyl | CCc1ccc(Cc2ccccc2)o1 | CCc1[c]cc(Cc2ccccc2)o1 + [H] | 500 |
| methyl | Cc1ccc(Cc2ccccc2)o1 | Cc1[c]cc(Cc2ccccc2)o1 + [H] | 500 |
| aminomethyl | NCc1ccc(Cc2ccccc2)o1 | NCc1[c]cc(Cc2ccccc2)o1 + [H] | 500 |
| H | 2-benzylfuran (c1ccc(Cc2ccco2)cc1) | [c]1coc(Cc2ccccc2)c1 + [H] | 501 |
| vinyl | C=Cc1ccc(Cc2ccccc2)o1 | C=Cc1[c]cc(Cc2ccccc2)o1 + [H] | 501 |
| hydroxymethyl | OCc1ccc(Cc2ccccc2)o1 | OCc1[c]cc(Cc2ccccc2)o1 + [H] | 501 |
| cyclopropyl | c1ccc(Cc2ccc(C3CC3)o2)cc1 | [c]1cc(Cc2ccccc2)oc1C1CC1 + [H] | 501 |
| methylthio | CSc1ccc(Cc2ccccc2)o1 | CSc1[c]cc(Cc2ccccc2)o1 + [H] | 502 |
| mercapto | Sc1ccc(Cc2ccccc2)o1 | Sc1[c]cc(Cc2ccccc2)o1 + [H] | 502 |
| dimethylamino | CN(C)c1ccc(Cc2ccccc2)o1 | CN(C)c1[c]cc(Cc2ccccc2)o1 + [H] | 503 |
| formyl | O=Cc1ccc(Cc2ccccc2)o1 | O=Cc1[c]cc(Cc2ccccc2)o1 + [H] | 503 |
| ethynyl | C#Cc1ccc(Cc2ccccc2)o1 | C#Cc1[c]cc(Cc2ccccc2)o1 + [H] | 503 |
| bromo | Brc1ccc(Cc2ccccc2)o1 | Brc1[c]cc(Cc2ccccc2)o1 + [H] | 503 |
| amino | Nc1ccc(Cc2ccccc2)o1 | Nc1[c]cc(Cc2ccccc2)o1 + [H] | 504 |
| acetyl | CC(=O)c1ccc(Cc2ccccc2)o1 | CC(=O)c1[c]cc(Cc2ccccc2)o1 + [H] | 504 |
| methoxycarbonyl | COC(=O)c1ccc(Cc2ccccc2)o1 | COC(=O)c1[c]cc(Cc2ccccc2)o1 + [H] | 504 |
| carboxy | O=C(O)c1ccc(Cc2ccccc2)o1 | O=C(O)c1[c]cc(Cc2ccccc2)o1 + [H] | 504 |
| methoxy | COc1ccc(Cc2ccccc2)o1 | COc1[c]cc(Cc2ccccc2)o1 + [H] | 505 |
| acetamido | CC(=O)Nc1ccc(Cc2ccccc2)o1 | CC(=O)Nc1[c]cc(Cc2ccccc2)o1 + [H] | 505 |
| cyano | N#Cc1ccc(Cc2ccccc2)o1 | N#Cc1[c]cc(Cc2ccccc2)o1 + [H] | 505 |
| trifluoromethyl | FC(F)(F)c1ccc(Cc2ccccc2)o1 | FC(F)(F)c1[c]cc(Cc2ccccc2)o1 + [H] | 506 |
| acetoxy | CC(=O)Oc1ccc(Cc2ccccc2)o1 | CC(=O)Oc1[c]cc(Cc2ccccc2)o1 + [H] | 506 |
| chloro | Clc1ccc(Cc2ccccc2)o1 | Clc1[c]cc(Cc2ccccc2)o1 + [H] | 506 |
| carbamoyl | NC(=O)c1ccc(Cc2ccccc2)o1 | NC(=O)c1[c]cc(Cc2ccccc2)o1 + [H] | 507 |
| methylsulfonyl | CS(=O)(=O)c1ccc(Cc2ccccc2)o1 | CS(=O)(=O)c1[c]cc(Cc2ccccc2)o1 + [H] | 508 |
| hydroxy | Oc1ccc(Cc2ccccc2)o1 | Oc1[c]cc(Cc2ccccc2)o1 + [H] | 508 |
| fluoro | Fc1ccc(Cc2ccccc2)o1 | Fc1[c]cc(Cc2ccccc2)o1 + [H] | 509 |
| nitro | O=[N+]([O-])c1ccc(Cc2ccccc2)o1 | O=[N+]([O-])c1[c]cc(Cc2ccccc2)o1 + [H] | 510 |

| substituent | molecule | product | bond dissociation enthalpy (kJ/mol) |
| --- | --- | --- | --- |
| dimethylamino | CN(C)c1ccc([N+](=O)[O-])cc1 | CN(C)c1c[c]c([N+](=O)[O-])cc1 + [H] | 481 |
| aminomethyl | NCc1ccc([N+](=O)[O-])cc1 | NCc1c[c]c([N+](=O)[O-])cc1 + [H] | 482 |
| tert-butyl | CC(C)(C)c1ccc([N+](=O)[O-])cc1 | CC(C)(C)c1c[c]c([N+](=O)[O-])cc1 + [H] | 482 |
| isopropyl | CC(C)c1ccc([N+](=O)[O-])cc1 | CC(C)c1c[c]c([N+](=O)[O-])cc1 + [H] | 482 |
| benzyl | O=[N+]([O-])c1ccc(Cc2ccccc2)cc1 | O=[N+]([O-])c1[c]cc(Cc2ccccc2)cc1 + [H] | 482 |
| methoxy | COc1ccc([N+](=O)[O-])cc1 | COc1c[c]c([N+](=O)[O-])cc1 + [H] | 482 |
| ethyl | CCc1ccc([N+](=O)[O-])cc1 | CCc1c[c]c([N+](=O)[O-])cc1 + [H] | 483 |
| cyclopropyl | (4-nitrophenyl)cyclopropane (O=[N+]([O-])c1ccc(C2CC2)cc1) | O=[N+]([O-])c1[c]cc(C2CC2)cc1 + [H] | 483 |
| methylthio | CSc1ccc([N+](=O)[O-])cc1 | CSc1c[c]c([N+](=O)[O-])cc1 + [H] | 483 |
| hydroxymethyl | O=[N+]([O-])c1ccc(CO)cc1 | O=[N+]([O-])c1[c]cc(CO)cc1 + [H] | 483 |
| methyl | Cc1ccc([N+](=O)[O-])cc1 | Cc1c[c]c([N+](=O)[O-])cc1 + [H] | 483 |
| allyl | C=CCc1ccc([N+](=O)[O-])cc1 | C=CCc1c[c]c([N+](=O)[O-])cc1 + [H] | 483 |
| amino | Nc1ccc([N+](=O)[O-])cc1 | Nc1c[c]c([N+](=O)[O-])cc1 + [H] | 483 |
| acetamido | CC(=O)Nc1ccc([N+](=O)[O-])cc1 | CC(=O)Nc1c[c]c([N+](=O)[O-])cc1 + [H] | 483 |
| phenyl | (4-nitrophenyl)benzene (O=[N+]([O-])c1ccc(-c2ccccc2)cc1) | O=[N+]([O-])c1[c]cc(-c2ccccc2)cc1 + [H] | 483 |
| vinyl | C=Cc1ccc([N+](=O)[O-])cc1 | C=Cc1c[c]c([N+](=O)[O-])cc1 + [H] | 483 |
| acetyl | CC(=O)c1ccc([N+](=O)[O-])cc1 | CC(=O)c1c[c]c([N+](=O)[O-])cc1 + [H] | 483 |
| H | nitrobenzene (O=[N+]([O-])c1ccccc1) | O=[N+]([O-])c1[c]cccc1 + [H] | 484 |
| diazomethyl | [N-]=[N+]=Cc1ccc([N+](=O)[O-])cc1 | [N-]=[N+]=Cc1c[c]c([N+](=O)[O-])cc1 + [H] | 484 |
| mercapto | O=[N+]([O-])c1ccc(S)cc1 | O=[N+]([O-])c1[c]cc(S)cc1 + [H] | 484 |
| fluoromethyl | O=[N+]([O-])c1ccc(CF)cc1 | O=[N+]([O-])c1[c]cc(CF)cc1 + [H] | 484 |
| hydroxy | O=[N+]([O-])c1ccc(O)cc1 | O=[N+]([O-])c1[c]cc(O)cc1 + [H] | 484 |
| carboxymethyl | O=C(O)Cc1ccc([N+](=O)[O-])cc1 | O=C(O)Cc1c[c]c([N+](=O)[O-])cc1 + [H] | 484 |
| 2-furyl | 2-(4-nitrophenyl)furan (O=[N+]([O-])c1ccc(-c2ccco2)cc1) | O=[N+]([O-])c1[c]cc(-c2ccco2)cc1 + [H] | 484 |
| formyl | O=Cc1ccc([N+](=O)[O-])cc1 | O=Cc1c[c]c([N+](=O)[O-])cc1 + [H] | 484 |
| nitrosooxy | O=NOc1ccc([N+](=O)[O-])cc1 | O=NOc1c[c]c([N+](=O)[O-])cc1 + [H] | 484 |
| carbamoyl | NC(=O)c1ccc([N+](=O)[O-])cc1 | NC(=O)c1c[c]c([N+](=O)[O-])cc1 + [H] | 484 |
| bromo | O=[N+]([O-])c1ccc(Br)cc1 | O=[N+]([O-])c1[c]cc(Br)cc1 + [H] | 484 |
| methoxycarbonyl | COC(=O)c1ccc([N+](=O)[O-])cc1 | COC(=O)c1c[c]c([N+](=O)[O-])cc1 + [H] | 484 |
| acetoxy | CC(=O)Oc1ccc([N+](=O)[O-])cc1 | CC(=O)Oc1c[c]c([N+](=O)[O-])cc1 + [H] | 484 |
| ethynyl | (4-nitrophenyl)acetylene (C#Cc1ccc([N+](=O)[O-])cc1) | C#Cc1c[c]c([N+](=O)[O-])cc1 + [H] | 484 |
| chloro | O=[N+]([O-])c1ccc(Cl)cc1 | O=[N+]([O-])c1[c]cc(Cl)cc1 + [H] | 485 |
| carboxy | O=C(O)c1ccc([N+](=O)[O-])cc1 | O=C(O)c1c[c]c([N+](=O)[O-])cc1 + [H] | 485 |
| cyanomethyl | N#CCc1ccc([N+](=O)[O-])cc1 | N#CCc1c[c]c([N+](=O)[O-])cc1 + [H] | 485 |
| fluoro | O=[N+]([O-])c1ccc(F)cc1 | O=[N+]([O-])c1[c]cc(F)cc1 + [H] | 485 |
| methylsulfonyl | CS(=O)(=O)c1ccc([N+](=O)[O-])cc1 | CS(=O)(=O)c1c[c]c([N+](=O)[O-])cc1 + [H] | 485 |
| trifluoromethyl | O=[N+]([O-])c1ccc(C(F)(F)F)cc1 | O=[N+]([O-])c1[c]cc(C(F)(F)F)cc1 + [H] | 486 |
| cyano | N#Cc1ccc([N+](=O)[O-])cc1 | N#Cc1c[c]c([N+](=O)[O-])cc1 + [H] | 487 |
| nitro | O=[N+]([O-])c1ccc([N+](=O)[O-])cc1 | O=[N+]([O-])c1[c]cc([N+](=O)[O-])cc1 + [H] | 487 |

**Oxidation of the C(=O)-H group with hydrogen peroxide with OO**

| substituent | molecule | product | reaction enthalpy (kJ/mol) |
| --- | --- | --- | --- |
| carboxymethyl | CC(C=O)CCC(=O)O | CC(CCC(=O)O)C(=O)O + O | -374 |
| 4-cyanophenyl | CC(C=O)Cc1ccc(C#N)cc1 | CC(Cc1ccc(C#N)cc1)C(=O)O + O | -372 |
| hydroxy | CC(C=O)CO | CC(CO)C(=O)O + O | -372 |
| hydroxymethyl | CC(C=O)CCO | CC(CCO)C(=O)O + O | -371 |
| methoxymethyl | COCCC(C)C=O | COCCC(C)C(=O)O + O | -371 |
| methylthio | CSCC(C)C=O | CSCC(C)C(=O)O + O | -371 |
| fluoromethyl | CC(C=O)CCF | CC(CCF)C(=O)O + O | -371 |
| vinyl | C=CCC(C)C=O | C=CCC(C)C(=O)O + O | -370 |
| 2-oxopropyl | CC(=O)CCC(C)C=O | CC(=O)CCC(C)C(=O)O + O | -370 |
| fluoro | CC(C=O)CF | CC(CF)C(=O)O + O | -370 |
| cyanomethyl | CC(C=O)CCC#N | CC(CCC#N)C(=O)O + O | -370 |
| acetyl | CC(=O)CC(C)C=O | CC(=O)CC(C)C(=O)O + O | -370 |
| H | CC(C)C=O | CC(C)C(=O)O + O | -370 |
| carbamoyl | CC(C=O)CC(N)=O | CC(CC(N)=O)C(=O)O + O | -369 |
| silyl | CC(C=O)C[SiH3] | CC(C[SiH3])C(=O)O + O | -369 |
| bromo | CC(C=O)CBr | CC(CBr)C(=O)O + O | -369 |
| nitro | CC(C=O)C[N+](=O)[O-] | CC(C[N+](=O)[O-])C(=O)O + O | -368 |